Bonds broken and formed, calculated (isolated molecules, 298.15 K, bond dissociation enthalpies in kJ/mol, from a machine-learned potential, ±2 kJ/mol):

CC(N)c1ccc(Cl)cc1 + CCl → C + CC(N)c1ccc(Cl)cc1Cl: ΔH -20 kJ/mol
  broken: H-C in CC(N)c1ccc(Cl)cc1 471, C-Cl in CCl 350
  formed: H-C in C 438, C-Cl in CC(N)c1ccc(Cl)cc1Cl 403

CC(N)c1ccc(N)cc1 + N → NN + CC(N)c1ccccc1: ΔH 137 kJ/mol
  broken: N-C in CC(N)c1ccc(N)cc1 434, N-H in N 449
  formed: N-N in NN 274, C-H in CC(N)c1ccccc1 472

CC(N)c1ccc([N+](=O)[O-])cc1 + O → CC(O)c1ccc([N+](=O)[O-])cc1 + N: ΔH 10 kJ/mol
  broken: C-N in CC(N)c1ccc([N+](=O)[O-])cc1 308, O-H in O 496
  formed: C-O in CC(O)c1ccc([N+](=O)[O-])cc1 345, N-H in N 449